Calculated conformers (isolated molecules, atoms numbered as in the SMILES, hydrogens last, from a machine-learned potential, ±0.1 kcal/mol):

**CC[C@H]1CCC(=O)[C@@H](O)C1**

conformer	shape	relative energy (kcal/mol)
1	C1-C2-C3-C4 173°; C6-C8-O9-H22 -3°; hydrogen bond O9-H···O7 2.03 Å	0.00
2	C1-C2-C3-C4 63°; C6-C8-O9-H22 -3°; hydrogen bond O9-H···O7 2.03 Å	0.03
3	C1-C2-C3-C4 -63°; C6-C8-O9-H22 -4°; hydrogen bond O9-H···O7 2.03 Å	0.77
4	C1-C2-C3-C4 178°; C6-C8-O9-H22 -12°; hydrogen bond O9-H···O7 2.05 Å	4.09
5	C1-C2-C3-C4 71°; C6-C8-O9-H22 -12°; hydrogen bond O9-H···O7 2.05 Å	4.39

**CC[C@H]1CCC(=O)[C@H](OC(C)=O)C1**

conformer	shape	relative energy (kcal/mol)
1	C1-C2-C3-C4 176°; C6-C8-O9-C10 74°; C8-O9-C10-C11 -172°	0.00
2	C1-C2-C3-C4 63°; C6-C8-O9-C10 74°; C8-O9-C10-C11 -173°	0.03
3	C1-C2-C3-C4 172°; C6-C8-O9-C10 159°; C8-O9-C10-C11 -180°	0.90
4	C1-C2-C3-C4 62°; C6-C8-O9-C10 151°; C8-O9-C10-C11 -179°	1.62
5	C1-C2-C3-C4 -63°; C6-C8-O9-C10 159°; C8-O9-C10-C11 -179°	1.75

**CC[C@H]1CCC(=O)[C@@H](OC(C)=O)C1**

conformer	shape	relative energy (kcal/mol)
1	C1-C2-C3-C4 174°; C6-C8-O9-C10 -74°; C8-O9-C10-C11 173°	0.00
2	C1-C2-C3-C4 -63°; C6-C8-O9-C10 -73°; C8-O9-C10-C11 172°	0.79
3	C1-C2-C3-C4 174°; C6-C8-O9-C10 -151°; C8-O9-C10-C11 -180°	1.58
4	C1-C2-C3-C4 63°; C6-C8-O9-C10 -152°; C8-O9-C10-C11 -180°	1.61
5	C1-C2-C3-C4 -63°; C6-C8-O9-C10 -152°; C8-O9-C10-C11 -180°	2.39

**CC[C@H]1CCC(=O)[C@H](OC)C1**

conformer	shape	relative energy (kcal/mol)
1	C1-C2-C3-C4 63°; C6-C8-O9-C10 68°	0.00
2	C1-C2-C3-C4 173°; C6-C8-O9-C10 68°	0.03
3	C1-C2-C3-C4 -63°; C6-C8-O9-C10 69°	0.84
4	C1-C2-C3-C4 64°; C6-C8-O9-C10 168°	1.62
5	C1-C2-C3-C4 176°; C6-C8-O9-C10 75°	1.78

**CC[C@H]1CCC(=O)[C@@H](OC)C1**

conformer	shape	relative energy (kcal/mol)
1	C1-C2-C3-C4 173°; C6-C8-O9-C10 -74°	0.00
2	C1-C2-C3-C4 63°; C6-C8-O9-C10 -74°	0.02
3	C1-C2-C3-C4 -63°; C6-C8-O9-C10 -74°	0.79
4	C1-C2-C3-C4 65°; C6-C8-O9-C10 -70°	1.82
5	C1-C2-C3-C4 -63°; C6-C8-O9-C10 70°	2.86

**CC[C@H]1CCC(=O)[C@H](SC)C1**

conformer	shape	relative energy (kcal/mol)
1	C1-C2-C3-C4 173°; C6-C8-S9-C10 67°	0.00
2	C1-C2-C3-C4 64°; C6-C8-S9-C10 66°	0.02
3	C1-C2-C3-C4 -62°; C6-C8-S9-C10 66°	0.91
4	C1-C2-C3-C4 173°; C6-C8-S9-C10 161°	2.63
5	C1-C2-C3-C4 63°; C6-C8-S9-C10 160°	2.68